Calculated geometry (isolated molecules, Å, at the energy minimum):

10
C3H4O3
H -1.3092 -1.7666 -0.1690
O 1.3099 -1.5304 -0.2914
C 1.1100 0.8377 0.0572
H 0.7877 1.2436 1.0152
H 2.1931 0.8216 0.0026
C -0.8547 -0.7909 -0.0622
H 0.7043 1.4842 -0.7198
O -1.6118 0.2283 0.1175
O -2.9261 0.0345 0.1625
C 0.5969 -0.5619 -0.1127

Structure: CC(=O)/C=[O+]/[O-]

23
C9H12N2
H 2.1828 -1.7405 -1.4059
C 1.6041 -1.1565 -0.6882
H -2.1782 -1.8872 -0.8391
N -1.6542 1.4113 1.0736
C 2.4111 0.0700 -0.2922
H 0.4235 -0.0502 -2.0893
H 1.5700 0.3004 1.6697
C 1.7570 0.9190 0.7826
C -2.8277 0.7747 1.1131
H 2.4492 1.7069 1.0765
H 2.5844 0.6930 -1.1726
N 0.5299 1.5925 0.3507
H -0.1359 -1.6940 -1.8314
C 0.2566 -0.8130 -1.3222
H 1.4447 -1.7948 0.1849
H 0.3732 2.4300 0.8935
H -4.0168 -0.9235 0.5557
H 3.3876 -0.2464 0.0803
H -3.6055 1.2557 1.6919
C -0.6637 0.8698 0.3616
C -0.8060 -0.3172 -0.3832
C -3.0590 -0.4318 0.4765
C -2.0270 -0.9684 -0.2866

Structure: c1cnc2c(c1)CCCCN2

23
C8H12N2O
H 1.1550 -1.1053 0.5918
C -0.8759 -1.1202 1.2717
H -2.5340 0.8257 0.2205
H -0.7416 -2.1445 1.6168
H 2.7657 0.4916 -0.7408
O -0.4254 2.2219 -1.0661
H 0.9099 -0.3224 2.1523
H -1.4907 -0.5924 2.0026
C -0.1781 -2.3559 -1.9476
H 1.3585 2.6922 0.5558
H 2.0025 1.7442 -1.4673
C -1.8057 0.3788 -0.4595
C -1.5984 -1.0869 -0.0754
C -0.8345 -1.7973 -1.1045
C 0.4801 -0.4554 1.1589
H 0.3834 -2.8529 -2.6994
C -0.5477 1.2190 -0.3768
N 2.4999 1.4609 -0.6333
H -2.1895 0.4835 -1.4708
H 2.1883 1.3863 1.4158
N 0.4081 0.8542 0.5234
H -2.5715 -1.5703 0.0210
C 1.6415 1.6452 0.5108

Structure: C#C[C@H]1CCN(CN)C(=O)C1

21
C4H9NO6S
H 2.2783 1.1103 -0.2408
H -0.8925 -1.4064 3.2023
N 1.7159 1.7148 -2.1586
H -1.4758 -2.4994 1.8969
H -0.1731 1.5851 -0.3880
H 0.7645 0.0533 1.4313
S -1.5531 -0.2291 1.2745
O -2.4397 -0.5322 0.1788
C 1.6623 0.6853 -1.0277
C 0.1069 -0.3000 0.6379
H 1.6296 -0.8457 -2.1384
H -1.3676 -0.1806 -1.4470
H 0.3428 -1.3313 0.3793
H -2.6357 -1.5257 2.8435
O 1.5094 2.8700 -1.8232
O 2.1938 -0.5074 -1.4317
O -0.4564 0.0043 -1.7095
C 0.2009 0.5814 -0.6075
C -1.6333 -1.5625 2.4230
O -1.7109 1.0013 1.9876
O 1.9335 1.3147 -3.2829

Structure: CS(=O)(=O)C[C@H](O)[C@@H](O)[N+](=O)[O-]

17
C5H8N2O2
C -0.2636 1.4184 -1.5932
H 1.5329 -0.1702 -0.3091
C -0.3616 -0.0496 -1.2910
C 0.3392 -1.1492 2.1346
H -1.0027 2.7308 -2.6939
N 0.4066 -2.3019 1.1970
C 0.0388 0.0565 1.2542
H 1.3121 -1.0937 2.6254
H -1.4087 -0.3018 -1.1170
N 0.4883 -1.9334 0.0180
H -1.0316 0.2661 1.2407
C 0.4951 -0.4468 -0.1094
H -0.4079 -1.3655 2.8934
H 0.5620 0.9574 1.5571
O 0.4981 2.1932 -1.0757
H -0.0565 -0.5971 -2.1841
O -1.1407 1.7868 -2.5469

Structure: O=C(O)C[C@H]1CCN=N1

29
C10H16OS2
S 0.4690 2.2501 0.9598
C -0.3901 -0.1664 -0.2632
H 2.0266 1.6506 2.6214
H -1.3324 0.7556 -3.4074
S -2.0373 -1.8867 -1.4430
H -1.3538 -2.7298 0.7043
C -0.6769 0.5393 -2.5670
C 2.2005 -0.0112 1.2675
H -1.1932 2.3887 -1.5545
C -0.2958 1.8031 -1.7619
H -2.9654 -2.0062 0.8095
C -1.3214 -0.5566 0.8806
C 1.3668 1.0454 2.0014
H 2.2373 -1.9820 0.4362
H 1.3172 0.9273 -0.7674
H -2.0689 0.2218 1.0207
H 0.4207 2.4470 -2.2678
H 0.2112 0.0196 -2.9269
H 0.6563 0.5569 2.6680
C 1.4787 -1.2640 0.7432
H 2.9079 -0.4023 2.0050
O 0.6343 -1.1521 -0.3935
H 0.9281 -1.7133 1.5777
C -1.3561 -0.2211 -1.4458
H 2.8070 0.4478 0.4858
H -0.8287 -0.7088 1.8371
C -1.9641 -1.8802 0.4065
H -2.1828 0.4288 -1.1444
C 0.3054 1.1987 -0.4818

Structure: C1CO[C@]23CCS[C@@H]2CC[C@H]3SC1